## Computed geometry (gas phase, Å, at the energy minimum)

### Clc1ccc(-c2cc(C3CCC3)on2)cc1, C13H12ClNO

Rotational constants (GHz): 2.505, 0.154, 0.149

28
Clc1ccc(-c2cc(C3CCC3)on2)cc1
C 4.321 -1.793 -2.025
N -0.190 -1.486 0.194
C 0.125 0.729 -0.109
H -2.566 0.312 2.766
C -4.059 1.659 1.905
C -1.074 0.540 0.495
H -4.893 1.129 2.358
C -3.597 1.208 0.503
H 4.694 0.289 -2.358
H 3.717 -3.801 -1.584
C 2.253 -2.358 -0.955
Cl 5.820 -2.287 -2.733
H -2.191 2.006 3.156
H -3.948 1.762 -0.364
C -2.640 1.342 2.422
C 0.643 -0.587 -0.278
H -3.771 0.144 0.352
C 4.006 -0.444 -1.964
O -1.279 -0.778 0.685
C -2.136 1.455 0.959
H -4.259 2.729 1.929
C 1.915 -1.004 -0.881
H 2.557 0.995 -1.343
C 2.801 -0.057 -1.390
H 1.567 -3.095 -0.564
H -1.834 2.477 0.737
H 0.565 1.668 -0.388
C 3.452 -2.756 -1.525

### FC(F)(F)Oc1cc(-c2cccs2)no1, C8H4F3NO2S

Rotational constants (GHz): 1.623, 0.237, 0.214

19
FC(F)(F)Oc1cc(-c2cccs2)no1
S 2.096 -0.534 2.445
C 0.265 1.280 -1.690
H -0.579 -2.692 3.521
C -0.245 -1.345 1.798
F -1.550 2.166 -4.437
O -0.137 1.849 -2.848
C 0.759 -0.516 1.366
C 1.313 -1.651 3.476
C 0.075 -2.000 3.014
C -1.372 1.512 -3.313
N 1.809 1.032 -0.140
H 1.807 -1.992 4.370
H -1.173 -1.479 1.264
O 1.484 1.672 -1.344
F -2.330 1.847 -2.458
C 0.765 0.295 0.163
C -0.275 0.412 -0.807
F -1.474 0.209 -3.546
H -1.236 -0.063 -0.833

### FC(F)(F)Oc1cc([C@H]2CO2)on1, C6H4F3NO3

Rotational constants (GHz): 2.686, 0.355, 0.340

17
FC(F)(F)Oc1cc([C@H]2CO2)on1
C 1.525 -2.524 1.933
C -0.129 0.933 -0.387
F 2.313 -1.741 2.650
N 1.590 -0.299 0.321
H -1.710 -0.222 0.599
C -1.676 1.786 -2.220
F 1.149 -3.546 2.679
C -0.714 2.050 -1.143
O -2.108 2.235 -0.935
C -0.678 -0.052 0.361
H -1.924 0.759 -2.451
H -1.782 2.509 -3.017
H -0.118 2.953 -1.180
O 0.377 -1.889 1.551
O 1.209 0.815 -0.426
F 2.210 -2.982 0.899
C 0.465 -0.784 0.766

### FC(F)(F)Oc1cc(CCl)no1, C5H3ClF3NO2

Rotational constants (GHz): 1.712, 0.399, 0.351

15
FC(F)(F)Oc1cc(CCl)no1
C 2.227 -0.720 -1.478
O -1.547 1.248 1.047
H -0.372 -1.300 -0.009
H 1.776 -1.224 -2.327
C 1.229 0.107 -0.751
N 1.424 1.397 -0.665
F -3.385 0.860 2.092
C -0.458 0.864 0.348
C 0.028 -0.310 -0.115
F -2.928 -0.372 0.389
Cl 2.884 -1.993 -0.415
C -2.417 0.271 1.431
F -1.835 -0.626 2.216
H 3.050 -0.096 -1.808
O 0.324 1.894 0.046

### FC(F)(F)Oc1cc(Oc2ccccc2)no1, C10H6F3NO3

Rotational constants (GHz): 1.869, 0.177, 0.172

23
FC(F)(F)Oc1cc(Oc2ccccc2)no1
H 2.335 -0.318 -0.038
H -0.303 2.200 -2.258
C -1.356 -0.042 1.634
C 2.705 0.916 -3.184
O -2.413 -2.093 2.591
C 3.001 0.214 -2.019
C -0.485 -0.061 0.510
F -3.854 -0.507 3.200
C 0.625 1.649 -2.212
C -3.013 -1.442 3.626
H 3.924 -0.343 -1.942
F -3.680 -2.342 4.310
H 3.398 0.903 -4.013
H 1.285 2.183 -4.178
F -2.127 -0.858 4.422
N -0.284 -1.255 0.016
C 0.939 0.942 -1.065
O -1.052 -2.105 0.841
C 1.519 1.634 -3.277
C 2.120 0.225 -0.945
O 0.054 1.057 0.010
H -1.686 0.797 2.214
C -1.650 -1.354 1.755